Bonds broken and formed (computed, isolated molecules, 298.15 K, bond dissociation enthalpies in kJ/mol, ±2 kJ/mol)

CC(C)C1CCCCC1 + Cl -> CC(C)Cl + C1CCCCC1
Broken: C-C in CC(C)C1CCCCC1 357.0, Cl-H in Cl 431.1
Formed: C-Cl in CC(C)Cl 356.8, C-H in C1CCCCC1 414.1
ΔH = 788.1 - 770.9 = 17.2 kJ/mol